## Acidities of C#CCC1CCC(C(=O)OC)C1=O (computed, isolated molecules, 298.15 K, ±2 kJ/mol)

ion formed: atom | deprotonation enthalpy (kJ/mol)
C#CCC1CC[C-](C(=O)OC)C1=O: C | 1423.5
C#CC[C-]1CCC(C(=O)OC)C1=O: C | 1479.9
[C-]#CCC1CCC(C(=O)OC)C1=O: C | 1550.7